Bond strengths, calculated (gas phase, 298.15 K, from a machine-learned potential, ±0.02 eV)

NCCCC1CC1

bond	radicals formed	bond dissociation enthalpy (eV)
C-H	NCCCC1[CH]C1 + [H]	4.714
C-H	NCCC[C]1CC1 + [H]	4.599
C-H	NC[CH]CC1CC1 + [H]	4.309
N-H	[NH]CCCC1CC1 + [H]	4.299
C-C	[CH2]CCN + [CH]1CC1	4.253
C-H	NCC[CH]C1CC1 + [H]	4.178
C-H	N[CH]CCC1CC1 + [H]	3.988
C-C	[CH2]CN + [CH2]C1CC1	3.745
C-N	[NH2] + [CH2]CCC1CC1	3.698
C-C	[CH2]N + [CH2]CC1CC1	3.547

CC(C)C1COC([N+](=O)[O-])C1

bond	radicals formed	bond dissociation enthalpy (eV)
C-H	[CH2]C(C)C1COC([N+](=O)[O-])C1 + [H]	4.429
C-H	CC(C)C1[CH]C([N+](=O)[O-])OC1 + [H]	4.300
C-H	C[C](C)C1COC([N+](=O)[O-])C1 + [H]	4.253
C-H	CC(C)[C]1COC([N+](=O)[O-])C1 + [H]	4.228
C-H	CC(C)C1[CH]OC([N+](=O)[O-])C1 + [H]	4.189
C-H	CC(C)C1CO[C]([N+](=O)[O-])C1 + [H]	3.975
C-C	[CH3] + C[CH]C1COC([N+](=O)[O-])C1	3.850
C-C	C[CH]C + O=[N+]([O-])C1C[CH]CO1	3.774
C-N	CC(C)C1C[CH]OC1 + O=[N+][O-]	2.622

COC(O)Cc1ccc(N)cc1

bond	radicals formed	bond dissociation enthalpy (eV)
C-H	COC(O)Cc1c[c]c(N)cc1 + [H]	4.902
C-H	COC(O)Cc1[c]cc(N)cc1 + [H]	4.876
O-H	COC([O])Cc1ccc(N)cc1 + [H]	4.631
C-C	[CH2]C(O)OC + Nc1cc[c]cc1	4.593
C-N	COC(O)Cc1cc[c]cc1 + [NH2]	4.517
C-O	CO[CH]Cc1ccc(N)cc1 + [OH]	4.364
C-H	CO[C](O)Cc1ccc(N)cc1 + [H]	4.239
C-H	[CH2]OC(O)Cc1ccc(N)cc1 + [H]	4.200
C-H	COC(O)[CH]c1ccc(N)cc1 + [H]	3.971
C-O	C[O] + Nc1ccc(C[CH]O)cc1	3.945
N-H	COC(O)Cc1ccc([NH])cc1 + [H]	3.932
C-O	[CH3] + Nc1ccc(CC([O])O)cc1	3.667
C-C	CO[CH]O + [CH2]c1ccc(N)cc1	3.360

C#Cc1cccc([Si](C)(C)C)c1

bond	radicals formed	bond dissociation enthalpy (eV)
C-C	[C]#C + C[Si](C)(C)c1c[c]ccc1	6.048
C-H	[C]#Cc1cccc([Si](C)(C)C)c1 + [H]	5.656
C-H	C#Cc1[c]ccc([Si](C)(C)C)c1 + [H]	4.932
C-H	C#Cc1c[c]cc([Si](C)(C)C)c1 + [H]	4.872
C-H	C#Cc1[c]c([Si](C)(C)C)ccc1 + [H]	4.851
C-H	C#Cc1cc[c]c([Si](C)(C)C)c1 + [H]	4.812
C-Si	C#Cc1c[c]ccc1 + C[Si](C)C	4.484
C-H	C#Cc1cccc([Si]([CH2])(C)C)c1 + [H]	4.405
C-Si	C#Cc1cccc([Si](C)C)c1 + [CH3]	4.065

NN1CCN(c2ccccc2)CC1

bond	radicals formed	bond dissociation enthalpy (eV)
C-H	NN1CCN(c2[c]cccc2)CC1 + [H]	4.642
C-H	NN1CCN(c2cc[c]cc2)CC1 + [H]	4.612
C-H	NN1CCN(c2c[c]ccc2)CC1 + [H]	4.563
C-H	NN1C[CH]N(c2ccccc2)CC1 + [H]	3.872
C-N	NN1CC[N]CC1 + [c]1ccccc1	3.855
C-H	NN1[CH]CN(c2ccccc2)CC1 + [H]	3.799
N-H	[NH]N1CCN(c2ccccc2)CC1 + [H]	3.267
N-N	[NH2] + c1ccc(N2CC[N]CC2)cc1	2.495

CC(=O)NC1CCC(C(N)=O)C1=O

bond	radicals formed	bond dissociation enthalpy (eV)
N-H	CC(=O)NC1CCC(C([NH])=O)C1=O + [H]	4.943
N-H	CC(=O)[N]C1CCC(C(N)=O)C1=O + [H]	4.652
C-N	CC(=O)NC1CCC([C]=O)C1=O + [NH2]	4.465
C-H	CC(=O)NC1C[CH]C(C(N)=O)C1=O + [H]	4.327
C-H	CC(=O)NC1[CH]CC(C(N)=O)C1=O + [H]	4.315
C-H	[CH2]C(=O)NC1CCC(C(N)=O)C1=O + [H]	4.266
C-N	C[C]=O + [NH]C1CCC(C(N)=O)C1=O	4.187
C-C	[CH3] + NC(=O)C1CCC(N[C]=O)C1=O	3.874
C-N	CC([NH])=O + NC(=O)C1CC[CH]C1=O	3.790
C-H	CC(=O)NC1CC[C](C(N)=O)C1=O + [H]	3.746
C-C	CC(=O)NC1CC[CH]C1=O + N[C]=O	3.458
C-H	CC(=O)N[C]1CCC(C(N)=O)C1=O + [H]	3.395